Heats of reaction (calculated, isolated molecules, 298.15 K, from a machine-learned potential, ±3 kJ/mol):

reaction: type, ΔH (kJ/mol)
C=CCC(=O)NCF + BrBr ⇌ O=C(CC(Br)CBr)NCF: addition of bromine to the C=C bond, -122
C=CCC(=O)NCF + Br ⇌ O=C(CCCBr)NCF: addition of hydrogen bromide to the C=C bond, -66
C=CCC(=O)NCF + ClCl ⇌ C=CC(Cl)C(=O)NCF + Cl: chlorination of a saturated carbon, -114
C=CCC(=O)NCF + ClCl ⇌ C=CCC(=O)NC(F)Cl + Cl: chlorination of a saturated carbon, -123